Computed conformers of Sc1ccncc1S (isolated molecules, atoms numbered as in the SMILES, hydrogens last, ±0.4 kJ/mol)

| conformer | shape | relative energy (kJ/mol) |
| --- | --- | --- |
| 1 | H9-S1-C2-C3 167°; C6-C7-S8-H13 119° | 0.0 |
| 2 | H9-S1-C2-C3 -171°; C6-C7-S8-H13 57° | 3.1 |